Effects of one substituent (computed, isolated molecules, 298.15 K, from a machine-learned potential, ±2 kJ/mol):

Bond dissociation enthalpy

| substituent | molecule | product | bond dissociation enthalpy (kJ/mol) |
| --- | --- | --- | --- |
| methylsulfinyl | CC(C)CC(=C=O)S(C)=O | CC(C)[CH]C(=C=O)S(C)=O + [H] | 382 |
| carboxy | CC(C)CC(=C=O)C(=O)O | CC(C)[CH]C(=C=O)C(=O)O + [H] | 397 |
| H | CC(C)CC=C=O | CC(C)[CH]C=C=O + [H] | 376 |
| chloro | CC(C)CC(Cl)=C=O | CC(C)[CH]C(Cl)=C=O + [H] | 378 |
| methoxymethyl | COCC(=C=O)CC(C)C | COCC(=C=O)[CH]C(C)C + [H] | 375 |
| hydroxy | CC(C)CC(O)=C=O | CC(C)[CH]C(O)=C=O + [H] | 337 |

| substituent | molecule | product | bond dissociation enthalpy (kJ/mol) |
| --- | --- | --- | --- |
| phenyl | CCc1cccc(C(=O)OCc2ccccc2)c1 | CCc1cccc(C([O])=O)c1 + [CH2]c1ccccc1 | 319 |
| dimethylamino | CCc1cccc(C(=O)OCN(C)C)c1 | CCc1cccc(C([O])=O)c1 + [CH2]N(C)C | 358 |
| methoxy | CCc1cccc(C(=O)OCOC)c1 | CCc1cccc(C([O])=O)c1 + [CH2]OC | 374 |
| isopropyl | CCc1cccc(C(=O)OCC(C)C)c1 | CCc1cccc(C([O])=O)c1 + [CH2]C(C)C | 377 |
| cyclopropyl | CCc1cccc(C(=O)OCC2CC2)c1 | CCc1cccc(C([O])=O)c1 + [CH2]C1CC1 | 363 |
| amino | CCc1cccc(C(=O)OCN)c1 | CCc1cccc(C([O])=O)c1 + [CH2]N | 370 |
| trifluoromethyl | CCc1cccc(C(=O)OCC(F)(F)F)c1 | CCc1cccc(C([O])=O)c1 + [CH2]C(F)(F)F | 367 |
| mercapto | CCc1cccc(C(=O)OCS)c1 | CCc1cccc(C([O])=O)c1 + [CH2]S | 347 |
| aminomethyl | CCc1cccc(C(=O)OCCN)c1 | CCc1cccc(C([O])=O)c1 + [CH2]CN | 376 |
| tert-butyl | CCc1cccc(C(=O)OCC(C)(C)C)c1 | CCc1cccc(C([O])=O)c1 + [CH2]C(C)(C)C | 380 |
| chloro | CCc1cccc(C(=O)OCCl)c1 | CCc1cccc(C([O])=O)c1 + [CH2]Cl | 359 |
| carbamoyl | CCc1cccc(C(=O)OCC(N)=O)c1 | CCc1cccc(C([O])=O)c1 + [CH2]C(N)=O | 353 |
| cyano | CCc1cccc(C(=O)OCC#N)c1 | CCc1cccc(C([O])=O)c1 + [CH2]C#N | 320 |
| H | CCc1cccc(C(=O)OC)c1 | CCc1cccc(C([O])=O)c1 + [CH3] | 365 |
| nitro | CCc1cccc(C(=O)OC[N+](=O)[O-])c1 | CCc1cccc(C([O])=O)c1 + [CH2][N+](=O)[O-] | 365 |
| methyl | CCOC(=O)c1cccc(CC)c1 | [CH2]C + CCc1cccc(C([O])=O)c1 | 374 |
| formyl | CCc1cccc(C(=O)OCC=O)c1 | CCc1cccc(C([O])=O)c1 + [CH2]C=O | 333 |
| methoxycarbonyl | CCc1cccc(C(=O)OCC(=O)OC)c1 | CCc1cccc(C([O])=O)c1 + [CH2]C(=O)OC | 346 |
| acetamido | CCc1cccc(C(=O)OCNC(C)=O)c1 | CCc1cccc(C([O])=O)c1 + [CH2]NC(C)=O | 363 |
| fluoro | CCc1cccc(C(=O)OCF)c1 | CCc1cccc(C([O])=O)c1 + [CH2]F | 391 |
| acetoxy | CCc1cccc(C(=O)OCOC(C)=O)c1 | CCc1cccc(C([O])=O)c1 + [CH2]OC(C)=O | 376 |
| vinyl | C=CCOC(=O)c1cccc(CC)c1 | [CH2]C=C + CCc1cccc(C([O])=O)c1 | 308 |
| ethynyl | C#CCOC(=O)c1cccc(CC)c1 | C#C[CH2] + CCc1cccc(C([O])=O)c1 | 311 |
| hydroxy | CCc1cccc(C(=O)OCO)c1 | CCc1cccc(C([O])=O)c1 + [CH2]O | 389 |
| bromo | CCc1cccc(C(=O)OCBr)c1 | CCc1cccc(C([O])=O)c1 + [CH2]Br | 362 |
| acetyl | CCc1cccc(C(=O)OCC(C)=O)c1 | CCc1cccc(C([O])=O)c1 + [CH2]C(C)=O | 342 |
| carboxy | CCc1cccc(C(=O)OCC(=O)O)c1 | CCc1cccc(C([O])=O)c1 + [CH2]C(=O)O | 345 |
| methylsulfonyl | CCc1cccc(C(=O)OCS(C)(=O)=O)c1 | CCc1cccc(C([O])=O)c1 + [CH2]S(C)(=O)=O | 367 |
| ethyl | CCCOC(=O)c1cccc(CC)c1 | [CH2]CC + CCc1cccc(C([O])=O)c1 | 375 |
| hydroxymethyl | CCc1cccc(C(=O)OCCO)c1 | CCc1cccc(C([O])=O)c1 + [CH2]CO | 378 |
| methylthio | CCc1cccc(C(=O)OCSC)c1 | CCc1cccc(C([O])=O)c1 + [CH2]SC | 338 |

Deprotonation enthalpy

| substituent | molecule | product | deprotonation enthalpy (kJ/mol) |
| --- | --- | --- | --- |
| H | CC(C)(C)CCC=O | CC(C)(C)C[CH-]C=O | 1509 |
| ethynyl | C#CC(C=O)CC(C)(C)C | C#C[C-](C=O)CC(C)(C)C | 1427 |
| 2-hydroxyethyl | CC(C)(C)CC(C=O)CCO | CC(C)(C)C[C-](C=O)CCO | 1455 |
| chloro | CC(C)(C)CC(Cl)C=O | CC(C)(C)C[C-](Cl)C=O | 1465 |
| aminomethyl | CC(C)(C)CC(C=O)CN | CC(C)(C)C[C-](C=O)CN | 1498 |
| bromo | CC(C)(C)CC(Br)C=O | CC(C)(C)C[C-](Br)C=O | 1464 |
| phenoxy | CC(C)(C)CC(C=O)Oc1ccccc1 | CC(C)(C)C[C-](C=O)Oc1ccccc1 | 1473 |